## Calculated reaction energies (gas phase, 298.15 K, ±2 to 5 kJ/mol)

reaction                                                                                         type                                             ΔH (kJ/mol)
Cc1ccc(C=CC2CC2C(F)(F)F)cc1 + C → Cc1ccc(C=CC2CC2C)cc1 + FC(F)F                                  exchange of groups with methane                  39
Cc1ccc(C=CC2CC2C(F)(F)F)cc1 + ClCl → Cc1ccc(C=CC2(Cl)CC2C(F)(F)F)cc1 + Cl                        chlorination of a saturated carbon               -103
Cc1ccc(C=CC2CC2C(F)(F)F)cc1 + BrBr → Cc1ccc(C(Br)C(Br)C2CC2C(F)(F)F)cc1                          addition of bromine to the C=C bond              -107
Cc1ccc(C=CC2CC2C(F)(F)F)cc1 + O → Cc1ccc(CC(O)C2CC2C(F)(F)F)cc1                                  addition of water to the C=C bond                -42
O=CCC(=O)c1ccncc1 + CO → COC(O)(CC=O)c1ccncc1                                                    addition of methanol to the carbonyl group       -51
O=CCC(=O)c1ccncc1 + ClCl → O=CCC(=O)c1ccnc(Cl)c1 + Cl                                            chlorination of the aromatic ring                -125
O=CCC(=O)c1ccncc1 + CO → COC(O)CC(=O)c1ccncc1                                                    addition of methanol to the carbonyl group       -63
O=CCC(=O)c1ccncc1 + O[N+](=O)[O-] → O=CCC(=O)c1ccnc([N+](=O)[O-])c1 + O                          nitration of the aromatic ring with nitric acid  -113
O=[N+]([O-])c1ccc(Cl)cn1 + 3 [H][H] → Nc1ccc(Cl)cn1 + 2 O                                        reduction of the nitro group with hydrogen       -495
O=[N+]([O-])c1ccc(Cl)cn1 + ClCl → O=[N+]([O-])c1ncc(Cl)cc1Cl + Cl                                chlorination of the aromatic ring                -93
O=[N+]([O-])c1ccc(Cl)cn1 + O[N+](=O)[O-] → O=[N+]([O-])c1cc(Cl)cnc1[N+](=O)[O-] + O              nitration of the aromatic ring with nitric acid  -73
O=[N+]([O-])c1ccc(Cl)cn1 + O[N+](=O)[O-] → O=[N+]([O-])c1ccc(Cl)c([N+](=O)[O-])n1 + O            nitration of the aromatic ring with nitric acid  -85
CC(CCCO)OP(=O)(O)O + O → CC(O)CCCO + O=P(O)(O)O                                                  hydrolysis of the phosphate                      31
CC(CCCO)OP(=O)(O)O + ClCl → CC(Cl)(CCCO)OP(=O)(O)O + Cl                                          chlorination of a saturated carbon               -119
CC(CCCO)OP(=O)(O)O + C → CCCCO + CCOP(=O)(O)O                                                    exchange of groups with methane                  51
CC(CCCO)OP(=O)(O)O + ClCl → O=P(O)(O)OC(CCl)CCCO + Cl                                            chlorination of a saturated carbon               -113
C=Cc1cccc(C(=O)OCN)c1 + Cl → CC(Cl)c1cccc(C(=O)OCN)c1                                            addition of hydrogen chloride to the C=C bond    -59
C=Cc1cccc(C(=O)OCN)c1 + BrBr → NCOC(=O)c1cccc(C(Br)CBr)c1                                        addition of bromine to the C=C bond              -110
C=Cc1cccc(C(=O)OCN)c1 + Br → CC(Br)c1cccc(C(=O)OCN)c1                                            addition of hydrogen bromide to the C=C bond     -74
C=Cc1cccc(C(=O)OCN)c1 + ClCl → C=Cc1cccc(C(=O)OC(N)Cl)c1 + Cl                                    chlorination of a saturated carbon               -126
C#CC(C(=O)O)C(=O)O + CN → C#CC(C(=O)O)C(=O)NC + O                                                condensation of the acid with methylamine        -58
C#CC(C(=O)O)C(=O)O + C → C#C + CC(C(=O)O)C(=O)O                                                  exchange of groups with methane                  1
C#CC(C(=O)O)C(=O)O → C#CCC(=O)O + O=C=O                                                          loss of carbon dioxide                           -55
C#CC(C(=O)O)C(=O)O + C → C#CC + O=C(O)CC(=O)O                                                    exchange of groups with methane                  -17
N#Cc1ccccc1CO + ClCl → N#Cc1cc(Cl)ccc1CO + Cl                                                    chlorination of the aromatic ring                -118
N#Cc1ccccc1CO → N#Cc1ccccc1C=O + [H][H]                                                          loss of hydrogen from the alcohol                69
N#Cc1ccccc1CO + ClCl → N#Cc1ccccc1C(O)Cl + Cl                                                    chlorination of a saturated carbon               -133
N#Cc1ccccc1CO + C → C#N + Cc1ccccc1CO                                                            exchange of groups with methane                  39
CC(=O)OC(O)CC(=O)Cc1ccncc1 → CC(=O)OC=CC(=O)Cc1ccncc1 + O                                        loss of water                                    73
CC(=O)OC(O)CC(=O)Cc1ccncc1 → CC(=O)OC(=O)CC(=O)Cc1ccncc1 + [H][H]                                loss of hydrogen from the alcohol                71
CC(=O)OC(O)CC(=O)Cc1ccncc1 + ClCl → CC(=O)OC(O)CC(=O)Cc1ccncc1Cl + Cl                            chlorination of the aromatic ring                -114
CC(=O)OC(O)CC(=O)Cc1ccncc1 + CN → CN=C(Cc1ccncc1)CC(O)OC(C)=O + O                                imine formation with methylamine                 -1
O=C(OCNC(=O)C1OCCCO1)c1ccccc1 + ClCl → O=C(OCNC(=O)C1(Cl)OCCCO1)c1ccccc1 + Cl                    chlorination of a saturated carbon               -135
O=C(OCNC(=O)C1OCCCO1)c1ccccc1 + O[N+](=O)[O-] → O=C(OCNC(=O)C1OCCCO1)c1ccc([N+](=O)[O-])cc1 + O  nitration of the aromatic ring with nitric acid  -115
O=C(OCNC(=O)C1OCCCO1)c1ccccc1 + ClCl → O=C(OCNC(=O)C1OCCCO1)c1cccc(Cl)c1 + Cl                    chlorination of the aromatic ring                -120
O=C(OCNC(=O)C1OCCCO1)c1ccccc1 + O → NCOC(=O)c1ccccc1 + O=C(O)C1OCCCO1                            hydrolysis of the C(=O)-N bond                   35
C=CC(C)OC=C[Si](C)(C)C + BrBr → C=CC(C)OC(Br)C(Br)[Si](C)(C)C                                    addition of bromine to the C=C bond              -112
C=CC(C)OC=C[Si](C)(C)C + O → CC(O)C(C)OC=C[Si](C)(C)C                                            addition of water to the C=C bond                -58
C=CC(C)OC=C[Si](C)(C)C + ClCl → C=CC(C)(Cl)OC=C[Si](C)(C)C + Cl                                  chlorination of a saturated carbon               -132
C=CC(C)OC=C[Si](C)(C)C + C → C=CC + CCOC=C[Si](C)(C)C                                            exchange of groups with methane                  17
COCCC(=NCc1ccc(F)cc1)OC + ClCl → COCCC(=NCc1ccc(F)c(Cl)c1)OC + Cl                                chlorination of the aromatic ring                -113
COCCC(=NCc1ccc(F)cc1)OC + ClCl → COCCC(=NCc1ccc(F)cc1Cl)OC + Cl                                  chlorination of the aromatic ring                -126
COCCC(=NCc1ccc(F)cc1)OC + ClCl → COC(CC(Cl)OC)=NCc1ccc(F)cc1 + Cl                                chlorination of a saturated carbon               -146
COCCC(=NCc1ccc(F)cc1)OC + C → CCCOC + COC=NCc1ccc(F)cc1                                          exchange of groups with methane                  29
CN(C)COC(=O)C(O)C1CC1 + O → CN(C)CO + O=C(O)C(O)C1CC1                                            hydrolysis of the C(=O)-O bond                   24
CN(C)COC(=O)C(O)C1CC1 + ClCl → CN(C)COC(=O)C(O)C1(Cl)CC1 + Cl                                    chlorination of a saturated carbon               -117
CN(C)COC(=O)C(O)C1CC1 + C → CC1CC1 + CN(C)COC(=O)CO                                              exchange of groups with methane                  32
CN(C)COC(=O)C(O)C1CC1 → CN(C)COC(=O)C=C1CC1 + O                                                  loss of water                                    86